Conformers, calculated (gas phase, atoms numbered as in the SMILES, hydrogens last, ±0.4 kJ/mol)

CC(=O)CCC(=O)O[C@@H](C)CS

{"conformer": "1", "shape": "C1-C2-C4-C5 -174°; C2-C4-C5-C6 65°; C4-C5-C6-O7 36°; C5-C6-O8-C9 180°; C6-O8-C9-C10 104°", "energy_above_the_lowest_kj_per_mol": 0.00}
{"conformer": "2", "shape": "C1-C2-C4-C5 164°; C2-C4-C5-C6 -60°; C4-C5-C6-O7 163°; C5-C6-O8-C9 -178°; C6-O8-C9-C10 157°", "energy_above_the_lowest_kj_per_mol": 0.56}
{"conformer": "3", "shape": "C1-C2-C4-C5 167°; C2-C4-C5-C6 -65°; C4-C5-C6-O7 -17°; C5-C6-O8-C9 -179°; C6-O8-C9-C10 156°", "energy_above_the_lowest_kj_per_mol": 2.42}
{"conformer": "4", "shape": "C1-C2-C4-C5 161°; C2-C4-C5-C6 -64°; C4-C5-C6-O7 -13°; C5-C6-O8-C9 180°; C6-O8-C9-C10 88°", "energy_above_the_lowest_kj_per_mol": 4.42}
{"conformer": "5", "shape": "C1-C2-C4-C5 167°; C2-C4-C5-C6 -64°; C4-C5-C6-O7 -18°; C5-C6-O8-C9 -178°; C6-O8-C9-C10 82°", "energy_above_the_lowest_kj_per_mol": 4.49}

CC(C)(C(=O)Nc1nnn[nH]1)c1ncon1

{"conformer": "1", "shape": "C1-C2-C4-O5 99°; C2-C4-N6-C7 177°; C4-N6-C7-N8 179°; C1-C2-C12-N13 59°; hydrogen bond N6-H···N13 2.01 Å; hydrogen bond N11-H···O5 2.12 Å", "energy_above_the_lowest_kj_per_mol": 0.00}
{"conformer": "2", "shape": "C1-C2-C4-O5 -60°; C2-C4-N6-C7 -179°; C4-N6-C7-N8 179°; C1-C2-C12-N13 58°; hydrogen bond N6-H···N16 1.89 Å; hydrogen bond N11-H···O5 2.10 Å", "energy_above_the_lowest_kj_per_mol": 6.22}
{"conformer": "3", "shape": "C1-C2-C4-O5 20°; C2-C4-N6-C7 -175°; C4-N6-C7-N8 179°; C1-C2-C12-N13 36°; hydrogen bond N11-H···O5 2.13 Å", "energy_above_the_lowest_kj_per_mol": 6.85}
{"conformer": "4", "shape": "C1-C2-C4-O5 98°; C2-C4-N6-C7 176°; C4-N6-C7-N8 180°; C1-C2-C12-N13 -149°; hydrogen bond N6-H···N16 2.27 Å; hydrogen bond N11-H···O5 2.13 Å", "energy_above_the_lowest_kj_per_mol": 7.00}

N#Cc1csc(O)n1

{"conformer": "1", "shape": "S5-C6-O7-H10 -180°", "energy_above_the_lowest_kj_per_mol": 0.00}
{"conformer": "2", "shape": "S5-C6-O7-H10 1°", "energy_above_the_lowest_kj_per_mol": 17.98}